Acidities of CC(N=O)C(N)=O, computed (gas phase, 298.15 K, ±0.4 kcal/mol)

ion formed: atom; deprotonation enthalpy (kcal/mol)
C[C-](N=O)C(N)=O: C; 325.4
CC(N=O)C([NH-])=O: N; 351.9